# Computed enthalpies of isomers (gas phase, 298.15 K)

## C14H11N (±3 kJ/mol)

isomer,ΔH relative to the lowest isomer listed (kJ/mol)
Cc1ccccc1C#Cc1cccnc1,0.0
C(#CC1CC1)c1ccc2ncccc2c1,72.6

## C14H14N4O3 (±4 kJ/mol)

isomer,ΔH relative to the lowest isomer listed (kJ/mol)
COC(=O)NCN(C(=O)c1cncnc1)c1ccccc1,0.0
N#Cc1c(CCO)cccc1CCNC(=O)c1nnco1,117.3
O=C(CCC(=O)c1ccccc1)Nc1nccc(NO)n1,122.5
C=Cc1c(NC)cc(/C=N/O)cc1C(=O)Oc1ncc[nH]1,250.0
Cc1ccccc1N(CO)C(=O)c1ccc(/C=N/O)nn1,271.0
O=C(C[C@@H]1CNc2nc[nH]c2C1)c1cccc([N+](=O)[O-])c1,300.0
N/C(=C\c1ccoc1)c1cnc(C(=O)C2CC2)c(NO)n1,355.3
O=[N+]([O-])[C@@H](CCc1nccnc1/C=N/O)c1ccccc1,456.2

## C10H13F (±0.9 kJ/mol)

isomer,ΔH relative to the lowest isomer listed (kJ/mol)
F[C@H]1C=C[C@H](C2CCC2)C=C1,0.0
F[C@H]1C=C[C@@H](C2CCC2)C=C1,0.4

## C8H17NO2S (±0.9 kJ/mol)

isomer,ΔH relative to the lowest isomer listed (kJ/mol)
CC(C)(C)C/N=C/CS(C)(=O)=O,0.0
CC(C)(C)C/N=C\CS(C)(=O)=O,17.5

## C4H7BrClN (±0.7 kJ/mol)

isomer,ΔH relative to the lowest isomer listed (kJ/mol)
C/N=C(\Br)CCCl,0.0
C/N=C(/Br)CCCl,24.2

## C10H19NO3 (±3 kJ/mol)

isomer,ΔH relative to the lowest isomer listed (kJ/mol)
CCO[C@@H]1CCN[C@H](C(=O)OC)CC1,0.0
COC[C@@]1(C)CC[C@@](/C=N/O)(CO)C1,154.4

## C11H14ClNO2S2 (±1.1 kJ/mol)

isomer,ΔH relative to the lowest isomer listed (kJ/mol)
Cc1ccc(Cl)cc1N[C@@H]1SC[C@@H]1S(C)(=O)=O,0.0
Cc1ccc(Cl)cc1N[C@@H]1SC[C@H]1S(C)(=O)=O,0.4

## C6H5NOS (±0.8 kJ/mol)

isomer,ΔH relative to the lowest isomer listed (kJ/mol)
C=C/C=C(\C#N)C(=O)S,0.0
C=C/C=C(/C#N)C(=O)S,10.6